Bonds broken and formed (calculated, gas phase, 298.15 K, bond dissociation enthalpies in kcal/mol, from a machine-learned potential, ±0.5 kcal/mol)

CCc1c[nH]c(CO)n1 + BrBr -> OCc1nc(Br)c[nH]1 + CCBr; broken C-C in CCc1c[nH]c(CO)n1 108.6, Br-Br in BrBr 46.0; formed C-Br in OCc1nc(Br)c[nH]1 85.3, C-Br in CCBr 70.9; ΔH 154.6 - 156.2 = -1.6 kcal/mol